Computed conformers (gas phase, atoms numbered as in the SMILES, hydrogens last, ±0.4 kJ/mol):

**C=CC/C(=N\CN)OC**

{"conformer": "1", "shape": "C1-C2-C3-C4 119°; C2-C3-C4-N5 -84°; C4-N5-C6-N7 102°; N5-C6-N7-H17 -63°; C3-C4-O8-C9 -177°", "energy_above_the_lowest_kj_per_mol": 0.0}
{"conformer": "2", "shape": "C1-C2-C3-C4 -2°; C2-C3-C4-N5 -80°; C4-N5-C6-N7 123°; N5-C6-N7-H17 -65°; C3-C4-O8-C9 -178°", "energy_above_the_lowest_kj_per_mol": 0.6}
{"conformer": "3", "shape": "C1-C2-C3-C4 121°; C2-C3-C4-N5 -90°; C4-N5-C6-N7 179°; N5-C6-N7-H17 57°; C3-C4-O8-C9 -177°", "energy_above_the_lowest_kj_per_mol": 0.6}
{"conformer": "4", "shape": "C1-C2-C3-C4 -2°; C2-C3-C4-N5 86°; C4-N5-C6-N7 -173°; N5-C6-N7-H17 -56°; C3-C4-O8-C9 177°", "energy_above_the_lowest_kj_per_mol": 0.8}
{"conformer": "5", "shape": "C1-C2-C3-C4 116°; C2-C3-C4-N5 91°; C4-N5-C6-N7 -176°; N5-C6-N7-H17 -57°; C3-C4-O8-C9 177°", "energy_above_the_lowest_kj_per_mol": 3.9}

**Oc1cnsc1/N=C/N1CCc2ccccc21**

{"conformer": "1", "shape": "H18-O1-C2-C3 -180°; S5-C6-N7-C8 4°; N7-C8-N9-C10 -1°", "energy_above_the_lowest_kj_per_mol": 0.0}
{"conformer": "2", "shape": "H18-O1-C2-C3 -180°; S5-C6-N7-C8 15°; N7-C8-N9-C10 -171°", "energy_above_the_lowest_kj_per_mol": 9.1}
{"conformer": "3", "shape": "H18-O1-C2-C3 0°; S5-C6-N7-C8 178°; N7-C8-N9-C10 -1°", "energy_above_the_lowest_kj_per_mol": 15.1}
{"conformer": "4", "shape": "H18-O1-C2-C3 16°; S5-C6-N7-C8 159°; N7-C8-N9-C10 -175°", "energy_above_the_lowest_kj_per_mol": 23.2}

**Oc1cnsc1/N=C\N1CCc2ccccc21**

{"conformer": "1", "shape": "H18-O1-C2-C3 171°; S5-C6-N7-C8 52°; N7-C8-N9-C10 26°", "energy_above_the_lowest_kj_per_mol": 0.0}
{"conformer": "2", "shape": "H18-O1-C2-C3 158°; S5-C6-N7-C8 -147°; N7-C8-N9-C10 46°", "energy_above_the_lowest_kj_per_mol": 2.3}
{"conformer": "3", "shape": "H18-O1-C2-C3 -157°; S5-C6-N7-C8 151°; N7-C8-N9-C10 165°", "energy_above_the_lowest_kj_per_mol": 9.5}

**C=C/C=C(/C#N)C(=O)C#N**

{"conformer": "1", "shape": "C1-C2-C3-C4 180°; C3-C4-C7-O8 0°", "energy_above_the_lowest_kj_per_mol": 0.0}
{"conformer": "2", "shape": "C1-C2-C3-C4 -179°; C3-C4-C7-O8 179°", "energy_above_the_lowest_kj_per_mol": 4.5}
{"conformer": "3", "shape": "C1-C2-C3-C4 43°; C3-C4-C7-O8 -149°", "energy_above_the_lowest_kj_per_mol": 21.5}
{"conformer": "4", "shape": "C1-C2-C3-C4 47°; C3-C4-C7-O8 36°", "energy_above_the_lowest_kj_per_mol": 30.3}

**C=C/C=C(\C#N)C(=O)C#N**

{"conformer": "1", "shape": "C1-C2-C3-C4 180°; C3-C4-C7-O8 180°", "energy_above_the_lowest_kj_per_mol": 0.0}
{"conformer": "2", "shape": "C1-C2-C3-C4 180°; C3-C4-C7-O8 0°", "energy_above_the_lowest_kj_per_mol": 5.9}
{"conformer": "3", "shape": "C1-C2-C3-C4 5°; C3-C4-C7-O8 180°", "energy_above_the_lowest_kj_per_mol": 15.0}
{"conformer": "4", "shape": "C1-C2-C3-C4 -2°; C3-C4-C7-O8 -1°", "energy_above_the_lowest_kj_per_mol": 20.7}

**C=C(CO/C=C/C(F)(F)F)OC(F)(F)F**

{"conformer": "1", "shape": "C1-C2-C3-O4 114°; C2-C3-O4-C5 180°; C3-O4-C5-C6 1°; C5-C6-C7-F8 -121°; C1-C2-O11-C12 -6°", "energy_above_the_lowest_kj_per_mol": 0.0}
{"conformer": "2", "shape": "C1-C2-C3-O4 8°; C2-C3-O4-C5 82°; C3-O4-C5-C6 -6°; C5-C6-C7-F8 -121°; C1-C2-O11-C12 5°", "energy_above_the_lowest_kj_per_mol": 0.5}
{"conformer": "3", "shape": "C1-C2-C3-O4 3°; C2-C3-O4-C5 83°; C3-O4-C5-C6 -5°; C5-C6-C7-F8 -120°; C1-C2-O11-C12 -79°", "energy_above_the_lowest_kj_per_mol": 1.3}
{"conformer": "4", "shape": "C1-C2-C3-O4 130°; C2-C3-O4-C5 -75°; C3-O4-C5-C6 1°; C5-C6-C7-F8 118°; C1-C2-O11-C12 -7°", "energy_above_the_lowest_kj_per_mol": 2.5}
{"conformer": "5", "shape": "C1-C2-C3-O4 118°; C2-C3-O4-C5 -70°; C3-O4-C5-C6 174°; C5-C6-C7-F8 122°; C1-C2-O11-C12 -3°", "energy_above_the_lowest_kj_per_mol": 4.9}